**Bonds broken and formed (computed, isolated molecules, 298.15 K, bond dissociation enthalpies in kcal/mol, ±0.5 kcal/mol)**

OCCC=CCl + ClCl -> ClC=CCCl + OCCl
Broken: C-C in OCCC=CCl 71.2, Cl-Cl in ClCl 57.8
Formed: C-Cl in ClC=CCCl 67.4, C-Cl in OCCl 83.2
ΔH = 129.0 - 150.6 = -21.6 kcal/mol